**Calculated electron affinities of radicals (gas phase, 298.15 K, ±3 kJ/mol)**

radical	anion	electron affinity (kJ/mol)
C[N]C1CC1OC	C[N-]C1CC1OC	76.5
[O]C(=O)CC=CC=Nc1ccc(Cl)cc1	O=C([O-])CC=CC=Nc1ccc(Cl)cc1	376.3
O=C(O)[CH]C=CC=Nc1ccc(Cl)cc1	O=C(O)[CH-]C=CC=Nc1ccc(Cl)cc1	262.7